Electron affinities of radicals, calculated (isolated molecules, 298.15 K, ±0.5 kcal/mol):

radical: anion; electron affinity (kcal/mol)
[CH2]C(=O)OC1CCCC1C(C)C: [CH2-]C(=O)OC1CCCC1C(C)C; 42.2